A relaxed molecule, calculated positions (nm). Atoms in no particular order

atom x y z
H1 0.0128 0.2688 -0.1499
H2 -0.0422 0.2207 0.0870
C3 -0.0252 -0.1616 -0.1549
C4 0.1425 0.1271 0.1412
H5 0.0291 -0.2282 -0.2205
H6 -0.2222 0.0747 0.0790
H7 0.3080 0.0550 0.3076
H8 0.2109 0.2080 0.1640
O9 0.2027 0.2788 -0.0847
C10 0.0351 0.1578 0.0410
C11 -0.1671 0.0086 0.0135
H12 0.0935 -0.0759 0.1807
C13 0.0362 -0.0495 -0.1013
C14 -0.0340 0.0364 -0.0164
N15 -0.2743 -0.3984 -0.2235
H16 0.1399 -0.0289 -0.1244
H17 -0.3330 -0.1252 -0.0159
C18 -0.2228 -0.3047 -0.1789
C19 -0.1586 -0.1888 -0.1238
C20 -0.2297 -0.1035 -0.0395
C21 0.1573 0.0090 0.2008
O22 0.2524 -0.0220 0.2928
C23 0.0885 0.2420 -0.0740

Bonds of each atom but hydrogen, with their lengths:
C3: H5 0.1081, C13 0.1386, C19 0.1397
C4: H8 0.1084, C10 0.1501, C21 0.1331
O9: C23 0.1205
C10: H2 0.1098, C4 0.1501, C14 0.1510, C23 0.1522
C11: H6 0.1081, C14 0.1392, C20 0.1389
C13: C3 0.1386, C14 0.1397, H16 0.1082
C14: C10 0.1510, C11 0.1392, C13 0.1397
N15: C18 0.1158
C18: N15 0.1158, C19 0.1435
C19: C3 0.1397, C18 0.1435, C20 0.1394
C20: C11 0.1389, H17 0.1082, C19 0.1394
C21: C4 0.1331, H12 0.1081, O22 0.1359
O22: H7 0.0961, C21 0.1359
C23: H1 0.1105, O9 0.1205, C10 0.1522

Double bonds: C4=C21, O9=C23
Triple bond: N15#C18
Aromatic bonds: C3:C13, C3:C19, C11:C14, C11:C20, C13:C14, C19:C20

SMILES: N#Cc1ccc([C@H](C=O)/C=C/O)cc1

Atoms in the order of the SMILES: N15, C18, C19, C20, C11, C14, C10, C23, O9, C4, C21, O22, C13, C3